## Conformers (calculated, isolated molecules, atoms numbered as in the SMILES, hydrogens last, ±0.1 kcal/mol)

### CS[C@]1(F)CCSCCC[C@@H]1C(=O)/C=N/O

conformer: shape | relative energy (kcal/mol)
- 1: C1-S2-C3-F4 -66°; C10-C11-C12-O13 -34°; C11-C12-C14-N15 -9°; C14-N15-O16-H32 -180° | 0.00
- 2: C1-S2-C3-F4 60°; C10-C11-C12-O13 -27°; C11-C12-C14-N15 -17°; C14-N15-O16-H32 -180° | 0.69
- 3: C1-S2-C3-F4 56°; C10-C11-C12-O13 -38°; C11-C12-C14-N15 -6°; C14-N15-O16-H32 180° | 1.01
- 4: C1-S2-C3-F4 -174°; C10-C11-C12-O13 -20°; C11-C12-C14-N15 -24°; C14-N15-O16-H32 -179° | 3.12
- 5: C1-S2-C3-F4 66°; C10-C11-C12-O13 -108°; C11-C12-C14-N15 8°; C14-N15-O16-H32 -179° | 3.84

### CS[C@]1(F)CCSCCC[C@@H]1C(=O)/C=N\O

- 1: C1-S2-C3-F4 65°; C10-C11-C12-O13 -14°; C11-C12-C14-N15 -67°; C14-N15-O16-H32 -178° | 0.00
- 2: C1-S2-C3-F4 -44°; C10-C11-C12-O13 -23°; C11-C12-C14-N15 -67°; C14-N15-O16-H32 -178° | 0.86
- 3: C1-S2-C3-F4 -169°; C10-C11-C12-O13 -17°; C11-C12-C14-N15 -69°; C14-N15-O16-H32 -178° | 1.61
- 4: C1-S2-C3-F4 55°; C10-C11-C12-O13 -31°; C11-C12-C14-N15 -65°; C14-N15-O16-H32 179° | 2.07

### CS[C@]1(F)CCc2sncc2[C@H]1C[C@H](O)c1cccnc1

- 1: C1-S2-C3-F4 58°; C11-C12-C13-C14 -107°; C12-C13-C14-O15 58°; C13-C14-O15-H34 -180°; C13-C14-C16-C17 -83° | 0.00
- 2: C1-S2-C3-F4 55°; C11-C12-C13-C14 -124°; C12-C13-C14-O15 -174°; C13-C14-O15-H34 179°; C13-C14-C16-C17 75° | 0.31
- 3: C1-S2-C3-F4 55°; C11-C12-C13-C14 -122°; C12-C13-C14-O15 -174°; C13-C14-O15-H34 55°; C13-C14-C16-C17 79° | 0.52
- 4: C1-S2-C3-F4 56°; C11-C12-C13-C14 -92°; C12-C13-C14-O15 -57°; C13-C14-O15-H34 -177°; C13-C14-C16-C17 72° | 0.56
- 5: C1-S2-C3-F4 51°; C11-C12-C13-C14 59°; C12-C13-C14-O15 -138°; C13-C14-O15-H34 -174°; C13-C14-C16-C17 58° | 1.49

### CS[C@]1(F)CCc2sncc2[C@H]1C[C@@H](O)c1cccnc1

- 1: C1-S2-C3-F4 65°; C11-C12-C13-C14 -145°; C12-C13-C14-O15 66°; C13-C14-O15-H34 -176°; C13-C14-C16-C17 100° | 0.00
- 2: C1-S2-C3-F4 64°; C11-C12-C13-C14 -70°; C12-C13-C14-O15 179°; C13-C14-O15-H34 177°; C13-C14-C16-C17 -52° | 0.39
- 3: C1-S2-C3-F4 55°; C11-C12-C13-C14 -114°; C12-C13-C14-O15 60°; C13-C14-O15-H34 -178°; C13-C14-C16-C17 93° | 0.45
- 4: C1-S2-C3-F4 55°; C11-C12-C13-C14 -112°; C12-C13-C14-O15 60°; C13-C14-O15-H34 -179°; C13-C14-C16-C17 99° | 0.50
- 5: C1-S2-C3-F4 -65°; C11-C12-C13-C14 -165°; C12-C13-C14-O15 -93°; C13-C14-O15-H34 55°; C13-C14-C16-C17 -126° | 1.25

### CS[C@]1(F)CCc2sncc2[C@@H]1C[C@H](O)c1cccnc1

- 1: C1-S2-C3-F4 66°; C11-C12-C13-C14 180°; C12-C13-C14-O15 -55°; C13-C14-O15-H34 83°; C13-C14-C16-C17 104° | 0.00
- 2: C1-S2-C3-F4 56°; C11-C12-C13-C14 132°; C12-C13-C14-O15 -64°; C13-C14-O15-H34 176°; C13-C14-C16-C17 -94° | 2.53
- 3: C1-S2-C3-F4 53°; C11-C12-C13-C14 59°; C12-C13-C14-O15 -175°; C13-C14-O15-H34 -75°; C13-C14-C16-C17 -151° | 3.52
- 4: C1-S2-C3-F4 65°; C11-C12-C13-C14 172°; C12-C13-C14-O15 -58°; C13-C14-O15-H34 -83°; C13-C14-C16-C17 15° | 3.56
- 5: C1-S2-C3-F4 63°; C11-C12-C13-C14 86°; C12-C13-C14-O15 179°; C13-C14-O15-H34 49°; C13-C14-C16-C17 -109° | 3.84

### CS[C@]1(F)CCc2sncc2[C@@H]1C[C@@H](O)c1cccnc1

- 1: C1-S2-C3-F4 66°; C11-C12-C13-C14 171°; C12-C13-C14-O15 180°; C13-C14-O15-H34 -180°; C13-C14-C16-C17 -65° | 0.00
- 2: C1-S2-C3-F4 54°; C11-C12-C13-C14 57°; C12-C13-C14-O15 54°; C13-C14-O15-H34 173°; C13-C14-C16-C17 -73° | 0.01
- 3: C1-S2-C3-F4 -55°; C11-C12-C13-C14 95°; C12-C13-C14-O15 -58°; C13-C14-O15-H34 -55°; C13-C14-C16-C17 -110° | 0.55
- 4: C1-S2-C3-F4 58°; C11-C12-C13-C14 137°; C12-C13-C14-O15 178°; C13-C14-O15-H34 179°; C13-C14-C16-C17 106° | 2.12
- 5: C1-S2-C3-F4 -46°; C11-C12-C13-C14 118°; C12-C13-C14-O15 61°; C13-C14-O15-H34 31°; C13-C14-C16-C17 -109° | 2.33